Computed bond dissociation enthalpies of CC(=O)OCOC(=O)C(N)Cc1ccccc1 (gas phase, 298.15 K, some bonds left out, machine-learned potential, ±3 kJ/mol)

| bond | radicals formed | bond dissociation enthalpy (kJ/mol) |
| --- | --- | --- |
| C-H | CC(=O)OCOC(=O)C(N)Cc1cc[c]cc1 + [H] (hydrogen atom) | 472.3 |
| C-H | CC(=O)OCOC(=O)C(N)Cc1c[c]ccc1 + [H] (hydrogen atom) | 471.4 |
| C-H | CC(=O)OCOC(=O)C(N)Cc1[c]cccc1 + [H] (hydrogen atom) | 467.5 |
| C-C | [CH2]C(N)C(=O)OCOC(C)=O + [c]1ccccc1 (phenyl radical) | 433.7 |
| N-H | CC(=O)OCOC(=O)C([NH])Cc1ccccc1 + [H] (hydrogen atom) | 421.7 |
| C-H | CC(=O)O[CH]OC(=O)C(N)Cc1ccccc1 + [H] (hydrogen atom) | 417.1 |
| C-H | [CH2]C(=O)OCOC(=O)C(N)Cc1ccccc1 + [H] (hydrogen atom) | 413.7 |
| C-O | C[C]=O (acetyl radical) + NC(Cc1ccccc1)C(=O)OC[O] | 401.6 |
| C-O | CC(=O)OC[O] + NC([C]=O)Cc1ccccc1 | 398.9 |
| C-C | [CH3] (methyl radical) + NC(Cc1ccccc1)C(=O)OCO[C]=O | 398.4 |
| C-H | CC(=O)OCOC(=O)C(N)[CH]c1ccccc1 + [H] (hydrogen atom) | 383.4 |
| C-O | CC([O])=O + [CH2]OC(=O)C(N)Cc1ccccc1 | 375.9 |
| C-C | CC(=O)OCO[C]=O + N[CH]Cc1ccccc1 | 361.5 |
| C-N | CC(=O)OCOC(=O)[CH]Cc1ccccc1 + [NH2] (amino radical) | 335.9 |
| C-H | CC(=O)OCOC(=O)[C](N)Cc1ccccc1 + [H] (hydrogen atom) | 332.1 |
| C-C | CC(=O)OCOC(=O)[CH]N + [CH2]c1ccccc1 (benzyl radical) | 244.5 |